# Conformers, computed (isolated molecules, atoms numbered as in the SMILES, hydrogens last, ±0.004 eV)

## c1ccc(CO[C@@H]2CCCC[C@H]3CCCC[C@H]32)cc1

conformer  shape                                                                                           relative energy (eV)
1          C3-C4-C5-O6 116°; C4-C5-O6-C7 -70°; C5-O6-C7-C8 -80°; C11 on C12 axial; C7 on C17 equatorial    0.000
2          C3-C4-C5-O6 -61°; C4-C5-O6-C7 -74°; C5-O6-C7-C8 -82°; C11 on C12 axial; C7 on C17 equatorial    0.001
3          C3-C4-C5-O6 -150°; C4-C5-O6-C7 -177°; C5-O6-C7-C8 -83°; C11 on C12 axial; C7 on C17 equatorial  0.044
4          C3-C4-C5-O6 99°; C4-C5-O6-C7 -80°; C5-O6-C7-C8 -84°; C11 on C12 equatorial; C7 on C17 axial     0.067
5          C3-C4-C5-O6 35°; C4-C5-O6-C7 -173°; C5-O6-C7-C8 -82°; C11 on C12 equatorial; C7 on C17 axial    0.088

## C=C[C@@H](OC/C=C/SC)c1ccc(C#N)cc1

conformer  shape                                                                                       relative energy (eV)
1          C1-C2-C3-O4 -2°; C2-C3-O4-C5 -176°; C3-O4-C5-C6 59°; O4-C5-C6-C7 -122°; C6-C7-S8-C9 -175°   0.000
2          C1-C2-C3-O4 2°; C2-C3-O4-C5 -162°; C3-O4-C5-C6 80°; O4-C5-C6-C7 7°; C6-C7-S8-C9 -151°       0.036
3          C1-C2-C3-O4 -132°; C2-C3-O4-C5 -166°; C3-O4-C5-C6 176°; O4-C5-C6-C7 123°; C6-C7-S8-C9 150°  0.045
4          C1-C2-C3-O4 2°; C2-C3-O4-C5 -168°; C3-O4-C5-C6 -172°; O4-C5-C6-C7 5°; C6-C7-S8-C9 146°      0.047
5          C1-C2-C3-O4 -2°; C2-C3-O4-C5 -172°; C3-O4-C5-C6 176°; O4-C5-C6-C7 -2°; C6-C7-S8-C9 144°     0.050

## C=C[C@@H](OC/C=C\SC)c1ccc(C#N)cc1

conformer  shape                                                                                        relative energy (eV)
1          C1-C2-C3-O4 -134°; C2-C3-O4-C5 -158°; C3-O4-C5-C6 -81°; O4-C5-C6-C7 120°; C6-C7-S8-C9 -157°  0.000
2          C1-C2-C3-O4 125°; C2-C3-O4-C5 -161°; C3-O4-C5-C6 -81°; O4-C5-C6-C7 119°; C6-C7-S8-C9 -156°   0.018
3          C1-C2-C3-O4 0°; C2-C3-O4-C5 -170°; C3-O4-C5-C6 -180°; O4-C5-C6-C7 139°; C6-C7-S8-C9 -153°    0.022
4          C1-C2-C3-O4 -1°; C2-C3-O4-C5 -170°; C3-O4-C5-C6 179°; O4-C5-C6-C7 144°; C6-C7-S8-C9 -155°    0.022
5          C1-C2-C3-O4 122°; C2-C3-O4-C5 -68°; C3-O4-C5-C6 -174°; O4-C5-C6-C7 -141°; C6-C7-S8-C9 154°   0.024

## Cc1ccc([C@@H]2C=CCC[C@H]2S(C)(=O)=O)cc1

conformer  shape                                     relative energy (eV)
1          C4-C5-C6-C7 56°; C10-C11-S12-C13 -156°    0.000
2          C4-C5-C6-C7 54°; C10-C11-S12-C13 -154°    0.002
3          C4-C5-C6-C7 -153°; C10-C11-S12-C13 81°    0.087
4          C4-C5-C6-C7 -148°; C10-C11-S12-C13 -159°  0.112
5          C4-C5-C6-C7 31°; C10-C11-S12-C13 -57°     0.113

## C[C@@H]1CC[C@@H](F)CN1

conformer  shape                                     relative energy (eV)
1          C1 on C2 equatorial; F6 on C5 equatorial  0.000
2          C1 on C2 equatorial; F6 on C5 equatorial  0.042
3          differs in other angles                   0.235
4          differs in other angles                   0.284

## C[C@@H]1CC[C@H](F)CN1

conformer  shape                                relative energy (eV)
1          C1 on C2 equatorial; F6 on C5 axial  0.000
2          C1 on C2 equatorial; F6 on C5 axial  0.051
3          C1 on C2 axial; F6 on C5 equatorial  0.108
4          differs in other angles              0.302